Computed isomers (gas phase, 298.15 K):

C6H12O5 (±0.02 eV):

isomer: relative enthalpy (eV)
COCCOCOCC(=O)O: 0.424
COC(=O)COCOCCO: 0.341
CC(=O)OCOCOCCO: 0.000

C12H16FN3S (±0.012 eV):

N#C[C@@H]1C[C@@H](CCc2cn[nH]c2)[C@H](F)[C@H](S)C1: 0.043
N#C[C@@H]1C[C@@H](CCc2cn[nH]c2)[C@@H](F)[C@H](S)C1: 0.036
N#C[C@@H]1C[C@@H](CCc2cn[nH]c2)[C@H](F)[C@@H](S)C1: 0.012
N#C[C@@H]1C[C@H](CCc2cn[nH]c2)[C@@H](F)[C@@H](S)C1: 0.000

C11H16O (±0.01 eV):

C=C/C=C\CO[C@@H](C=C)C1CC1: 0.058
C=C/C=C/CO[C@@H](C=C)C1CC1: 0.000

C8H15NO (±0.009 eV):

C=CC/C(=N/O)C(C)(C)C: 0.181
C=CC/C(=N\O)C(C)(C)C: 0.000

C9H9NO4 (±0.03 eV):

CO[C@@H]1O[C@H]1c1ccc([N+](=O)[O-])cc1: 5.197
O=Cc1coc2c1[C@@H]([N+](=O)[O-])CCC2: 4.147
O=C[C@@H](O)Cc1ccc([N+](=O)[O-])cc1: 4.004
COC(=O)Cc1ccc([N+](=O)[O-])cc1: 3.484
CC(=O)O[C@@](O)(C#N)Cc1ccco1: 1.687
NCOC(=O)c1cccc(C(=O)O)c1: 0.000

C10H10F3NS (±0.011 eV):

CS[N@@]1C[C@H]1c1ccc(C(F)(F)F)cc1: 0.125
CS[N@@]1C[C@@H]1c1ccc(C(F)(F)F)cc1: 0.000

C9H7F2NO2 (±0.01 eV):

O=[N+]([O-])c1ccc(/C=C\C(F)F)cc1: 0.089
O=[N+]([O-])c1ccc(/C=C/C(F)F)cc1: 0.000

C12H14O4 (±0.03 eV):

CC(=O)CCOC(=O)COc1ccccc1: 1.207
COC(=O)CC(=O)OCCc1ccccc1: 0.536
CC(=O)OCC(=O)OCc1ccc(C)cc1: 0.429
CC(=O)OC[C@@H](Cc1ccccc1)C(=O)O: 0.000